Reaction enthalpies from bond strengths, computed (gas phase, 298.15 K, bond dissociation enthalpies in kJ/mol, from a machine-learned potential, ±2 kJ/mol):

CNCCC1CCCN1 + methane (C) -> dimethylamine (CNC) + CCC1CCCN1; broken N-C in CNCCC1CCCN1 349.3, C-H in methane (C) 438.0; formed N-C in dimethylamine (CNC) 339.8, C-H in CCC1CCCN1 423.4; ΔH 787.3 - 763.2 = 24.1 kJ/mol

CCCC(=O)Br + hydrogen bromide (Br) -> bromomethane (CBr) + CCC(=O)Br; broken C-C in CCCC(=O)Br 377.7, Br-H in hydrogen bromide (Br) 364.7; formed C-Br in bromomethane (CBr) 293.5, C-H in CCC(=O)Br 428.3; ΔH 742.4 - 721.8 = 20.6 kJ/mol